**Acidities, computed (isolated molecules, 298.15 K, ±0.02 eV)**

N#Cc1ccc(PCCO)cc1:

{"ion_formed": "N#Cc1ccc(PCC[O-])cc1", "atom": "O", "deprotonation_enthalpy_ev": 15.497}

NC(=O)CP:

{"ion_formed": "[NH-]C(=O)CP", "atom": "N", "deprotonation_enthalpy_ev": 15.432}
{"ion_formed": "NC(=O)[CH-]P", "atom": "C", "deprotonation_enthalpy_ev": 15.619}

NC(=O)CPC=O:

{"ion_formed": "[NH-]C(=O)CPC=O", "atom": "N", "deprotonation_enthalpy_ev": 15.242}
{"ion_formed": "NC(=O)[CH-]PC=O", "atom": "C", "deprotonation_enthalpy_ev": 15.273}

NC(=O)PCC(=O)O:

{"ion_formed": "NC(=O)PCC(=O)[O-]", "atom": "O", "deprotonation_enthalpy_ev": 14.137}
{"ion_formed": "[NH-]C(=O)PCC(=O)O", "atom": "N", "deprotonation_enthalpy_ev": 14.414}
{"ion_formed": "NC(=O)P[CH-]C(=O)O", "atom": "C", "deprotonation_enthalpy_ev": 14.948}